Relaxed molecules, calculated positions (Å). Atoms in the order of the SMILES, hydrogens last

# CP(C)/N=C\C=C/c1ccc(C(F)(F)F)cc1

Positions:
C1 3.032 2.433 -0.827
P2 1.594 3.572 -0.924
C3 2.151 4.827 0.279
N4 0.471 2.757 0.103
C5 -0.093 1.660 -0.240
C6 0.067 0.956 -1.514
C7 -0.312 -0.311 -1.756
C8 -0.812 -1.282 -0.773
C9 -1.803 -2.190 -1.159
C10 -2.310 -3.118 -0.261
C11 -1.809 -3.162 1.035
C12 -2.371 -4.134 2.028
F13 -2.937 -5.190 1.434
F14 -1.430 -4.600 2.856
F15 -3.314 -3.567 2.795
C16 -0.804 -2.286 1.430
C17 -0.306 -1.356 0.529
H18 2.848 1.539 -1.421
H19 3.229 2.145 0.206
H20 3.909 2.938 -1.232
H21 2.462 4.365 1.215
H22 2.981 5.390 -0.149
H23 1.333 5.517 0.476
H24 -0.805 1.229 0.463
H25 0.454 1.548 -2.337
H26 -0.262 -0.669 -2.779
H27 -2.186 -2.158 -2.170
H28 -3.080 -3.809 -0.568
H29 -0.402 -2.342 2.431
H30 0.501 -0.702 0.828

Double bonds: N4=C5, C6=C7
Aromatic bonds: C8:C9, C8:C17, C9:C10, C10:C11, C11:C16, C16:C17

# Br[C@@H]1CCC=C[C@@H]1[C@@H]1CO1

Positions:
Br1 2.144 0.928 -0.790
C2 0.186 0.725 -0.810
C3 -0.444 1.930 -0.139
C4 -0.063 2.032 1.334
C5 -0.137 0.701 2.019
C6 -0.230 -0.457 1.366
C7 -0.255 -0.567 -0.135
C8 0.506 -1.782 -0.600
C9 0.101 -2.506 -1.801
O10 -0.209 -3.016 -0.499
H11 -0.046 0.694 -1.872
H12 -0.176 2.841 -0.673
H13 -1.528 1.803 -0.223
H14 -0.724 2.742 1.832
H15 0.948 2.433 1.431
H16 -0.103 0.695 3.102
H17 -0.296 -1.389 1.915
H18 -1.292 -0.731 -0.455
H19 1.540 -1.845 -0.283
H20 0.833 -3.080 -2.354
H21 -0.754 -2.154 -2.364

Double bond: C5=C6

# O=C(CC(F)F)CC1CCC1

Positions:
O1 -1.744 0.712 0.030
C2 -0.625 1.043 0.351
C3 -0.404 2.258 1.239
C4 -1.376 3.357 0.913
F5 -1.075 3.876 -0.309
F6 -1.247 4.366 1.816
C7 0.606 0.288 -0.078
C8 0.308 -0.999 -0.804
C9 1.490 -1.912 -1.200
C10 0.593 -3.127 -0.874
C11 -0.280 -2.187 -0.013
H12 -0.560 1.948 2.274
H13 0.611 2.643 1.150
H14 -2.413 3.033 0.895
H15 1.219 0.104 0.813
H16 1.195 0.971 -0.701
H17 -0.319 -0.795 -1.672
H18 1.897 -1.821 -2.204
H19 2.302 -1.823 -0.477
H20 0.053 -3.465 -1.756
H21 1.054 -3.984 -0.389
H22 0.068 -2.170 1.021
H23 -1.359 -2.318 -0.025

Double bond: O1=C2

# COC(=O)CC[C@@H]([SiH3])Cl

Positions:
C1 -2.302 -2.392 1.631
O2 -1.941 -1.008 1.575
C3 -1.190 -0.671 0.516
O4 -0.839 -1.458 -0.327
C5 -0.869 0.800 0.525
C6 0.090 1.195 -0.585
C7 1.498 0.640 -0.418
Si8 2.653 1.089 -1.834
Cl9 2.252 1.292 1.091
H10 -1.412 -3.012 1.690
H11 -2.872 -2.670 0.749
H12 -2.903 -2.499 2.526
H13 -1.814 1.337 0.429
H14 -0.468 1.059 1.505
H15 0.139 2.284 -0.645
H16 -0.295 0.828 -1.539
H17 1.458 -0.439 -0.282
H18 2.098 0.542 -3.090
H19 3.990 0.524 -1.587
H20 2.727 2.558 -1.928

Double bond: C3=O4